Reaction energies (calculated, gas phase, 298.15 K, ±0.03 eV)

reaction: ΔH (eV)
CC + CC[SiH2][N+](=O)[O-] = CCC[SiH2][N+](=O)[O-] + C: -0.130
CCC(Cl)[SiH2][N+](=O)[O-] + Cl = CCC[SiH2][N+](=O)[O-] + ClCl: 1.205
CC(Cl)C[SiH2][N+](=O)[O-] + Cl = CCC[SiH2][N+](=O)[O-] + ClCl: 1.362
CNC(=O)CC(=O)O + N = CNC(=O)CC(N)=O + O: -0.120
CN + NC(=O)CC(=O)O = CNC(=O)CC(N)=O + O: -0.373
CCC(N)=O + CNC=O = CNC(=O)CC(N)=O + C: -0.467
NC(=O)CC(=O)NCCl + Cl = CNC(=O)CC(N)=O + ClCl: 1.273
N#CC(Cl)Oc1cccc(S)c1 + Cl = N#CCOc1cccc(S)c1 + ClCl: 1.100
C#N + CCOc1cccc(S)c1 = N#CCOc1cccc(S)c1 + C: -0.107
N#CCOc1cc(S)ccc1Cl + Cl = N#CCOc1cccc(S)c1 + ClCl: 1.162
N#CCOc1ccc(Cl)c(S)c1 + Cl = N#CCOc1cccc(S)c1 + ClCl: 1.240
C#CCNCCSC = C#CCN=CCSC + [H][H]: 0.949
C#CCN=CC + CSC = C#CCN=CCSC + C: -0.174
C=CCN=CCSC = C#CCN=CCSC + [H][H]: 1.833
C#C + CCN=CCSC = C#CCN=CCSC + C: -0.170
CC(=O)NC1Cc2[nH]nc(Cl)c2C1 + Cl = CC(=O)NC1Cc2cn[nH]c2C1 + ClCl: 1.219
CC(=O)NC1Cc2cn[nH]c2C1Cl + Cl = CC(=O)NC1Cc2cn[nH]c2C1 + ClCl: 1.321
CC + O=CNC1Cc2cn[nH]c2C1 = CC(=O)NC1Cc2cn[nH]c2C1 + C: -0.388
CC(=O)NC1Cc2[nH]nc([N+](=O)[O-])c2C1 + O = CC(=O)NC1Cc2cn[nH]c2C1 + O[N+](=O)[O-]: 1.200
O=C1CC(F)CC(Cl)N1O + Cl = O=C1CC(F)CCN1O + ClCl: 1.284
O=C1C(Cl)C(F)CCN1O + Cl = O=C1CC(F)CCN1O + ClCl: 1.093
CC(F)F + COC(C)OC = COC(C)(OC)C(F)F + C: -0.052
COC(CCl)(OC)C(F)F + Cl = COC(C)(OC)C(F)F + ClCl: 1.097
COC(C)(OCCl)C(F)F + Cl = COC(C)(OC)C(F)F + ClCl: 1.314
N#CC(O)CCc1ccncc1 = O=CCCc1ccncc1 + C#N: 0.593
C=O + CCCc1ccncc1 = O=CCCc1ccncc1 + C: -0.454
O=CC(Cl)Cc1ccncc1 + Cl = O=CCCc1ccncc1 + ClCl: 1.196
O=C(O)CCc1ccncc1 + O = O=CCCc1ccncc1 + OO: 3.854
CC + CC1CN(F)CCO1 = CCC1CN(F)CCO1 + C: -0.115
CCC1OCCN(F)C1Cl + Cl = CCC1CN(F)CCO1 + ClCl: 1.286
CCC1CN(F)CC(Cl)O1 + Cl = CCC1CN(F)CCO1 + ClCl: 1.345
O=C(O)c1ccc(-c2ccccc2[N+](=O)[O-])[nH]1 + O = O=C(O)c1ccc(-c2ccccc2)[nH]1 + O[N+](=O)[O-]: 1.096
c1ccc(-c2ccc[nH]2)cc1 + O=C=O = O=C(O)c1ccc(-c2ccccc2)[nH]1: -0.002
COC(=O)c1ccc(-c2ccccc2)[nH]1 + O = O=C(O)c1ccc(-c2ccccc2)[nH]1 + CO: 0.207
O=C(O)c1[nH]c(-c2ccccc2)cc1[N+](=O)[O-] + O = O=C(O)c1ccc(-c2ccccc2)[nH]1 + O[N+](=O)[O-]: 1.232
CN(C)C1CC(Cl)CCC1=O + Br = CN(C)C1CC(Br)CCC1=O + Cl: -0.042
COC1(O)CCC(Br)CC1N(C)C = CN(C)C1CC(Br)CCC1=O + CO: 0.620
CN(C)C1CC(Br)CCC1=NO + O = CN(C)C1CC(Br)CCC1=O + NO: 0.573
CN(C)C1CC(N)CCC1=O + Br = CN(C)C1CC(Br)CCC1=O + N: -0.180
COC(O)(C=CCCl)C[N+](=O)[O-] = O=C(C=CCCl)C[N+](=O)[O-] + CO: 0.564
O=C(CCCCl)C[N+](=O)[O-] = O=C(C=CCCl)C[N+](=O)[O-] + [H][H]: 1.331
O=C(C=CC(Cl)Cl)C[N+](=O)[O-] + Cl = O=C(C=CCCl)C[N+](=O)[O-] + ClCl: 1.090
O=[N+]([O-])CC(O)C=CCCl = O=C(C=CCCl)C[N+](=O)[O-] + [H][H]: 0.805